## Calculated conformers (isolated molecules, atoms numbered as in the SMILES, hydrogens last, from a machine-learned potential, ±0.1 kcal/mol)

### CC(C)(C)CC(=O)c1nnsc1Cl

| conformer | shape | relative energy (kcal/mol) |
| --- | --- | --- |
| 1 | C1-C2-C5-C6 57°; C2-C5-C6-O7 84°; C5-C6-C8-N9 -9° | 0.00 |
| 2 | C1-C2-C5-C6 -62°; C2-C5-C6-O7 0°; C5-C6-C8-N9 -1° | 0.52 |
| 3 | C1-C2-C5-C6 -58°; C2-C5-C6-O7 -85°; C5-C6-C8-N9 -131° | 4.20 |
| 4 | C1-C2-C5-C6 57°; C2-C5-C6-O7 13°; C5-C6-C8-N9 161° | 4.70 |

### C/C=C/C(=O)CC(C)C

| conformer | shape | relative energy (kcal/mol) |
| --- | --- | --- |
| 1 | C2-C3-C4-O5 -178°; C3-C4-C6-C7 172°; C4-C6-C7-C8 -70° | 0.00 |
| 2 | C2-C3-C4-O5 1°; C3-C4-C6-C7 172°; C4-C6-C7-C8 -70° | 0.11 |
| 3 | C2-C3-C4-O5 177°; C3-C4-C6-C7 -78°; C4-C6-C7-C8 -63° | 0.44 |
| 4 | C2-C3-C4-O5 -3°; C3-C4-C6-C7 -70°; C4-C6-C7-C8 -63° | 0.59 |
| 5 | C2-C3-C4-O5 -174°; C3-C4-C6-C7 -112°; C4-C6-C7-C8 -171° | 0.70 |

### CC(C)(C)[C@H]1C[C@@H](CN)OC1=O

| conformer | shape | relative energy (kcal/mol) |
| --- | --- | --- |
| 1 | C1-C2-C5-C6 170°; C6-C7-C8-N9 57°; C7-C8-N9-H28 68° | 0.00 |
| 2 | C1-C2-C5-C6 170°; C6-C7-C8-N9 -178°; C7-C8-N9-H28 179° | 0.45 |
| 3 | C1-C2-C5-C6 170°; C6-C7-C8-N9 177°; C7-C8-N9-H28 63° | 0.72 |
| 4 | C1-C2-C5-C6 52°; C6-C7-C8-N9 60°; C7-C8-N9-H28 54° | 0.94 |
| 5 | C1-C2-C5-C6 -68°; C6-C7-C8-N9 -64°; C7-C8-N9-H28 76° | 1.53 |